Proton affinities, computed (isolated molecules, 298.15 K, machine-learned potential, ±0.02 eV)

Cc1ccc2c(C#N)c[nH]c2c1

ion formed: atom, proton affinity (eV)
- Cc1ccc2c(C#[NH+])c[nH]c2c1: N, 8.865

COCC(=O)N=C[SiH3]

- COCC(=O)[NH+]=C[SiH3]: N, 9.480
- COCC(=[OH+])N=C[SiH3]: O, 9.148

O=C1C=CC=CC1C1CC1

- [OH+]=C1C=CC=CC1C1CC1: O, 9.276

C=CC1CC(=O)N(CN)C1

- C=CC1CC(=[OH+])N(CN)C1: O, 9.741
- C=CC1CC(=O)N(C[NH3+])C1: N, 9.646

C#CC1CC(C2CC2)OC1=O

- C#CC1CC(C2CC2)OC1=[OH+]: O, 8.853
- C#CC1CC(C2CC2)[OH+]C1=O: O, 8.045

O=CCNCS

- O=CC[NH2+]CS: N, 9.345

ON=C(CCl)Cc1ccccc1

- O[NH+]=C(CCl)Cc1ccccc1: N, 9.066
- [OH2+]N=C(CCl)Cc1ccccc1: O, 8.032

COC(=O)CC(=O)OCC#N

- COC(=[OH+])CC(=O)OCC#N: O, 8.775
- COC(=O)CC(=O)OCC#[NH+]: N, 8.257

O=Cc1ccc(B(O)O)nn1

- O=Cc1ccc(B(O)O)[nH+]n1: N, 9.671
- O=Cc1ccc(B(O)O)n[nH+]1: N, 9.478
- OB(O)c1ccc(C=[OH+])nn1: O, 8.208

CS(=O)(=O)CC(Br)S(C)(=O)=O

- CS(=O)(=O)C(Br)CS(C)(=O)=[OH+]: O, 8.768
- CS(=O)(=O)CC(Br)S(C)(=O)=[OH+]: O, 8.664